A distorted molecule: calculated positions (Å) and forces (kcal/mol/Å, ±0.2); atoms in the order of the SMILES, hydrogens last

## C=C(C)c1ccc(COC)s1

Energy above the relaxed shape: 24.3 kcal/mol

23
positions, forces
C 0.660 -2.199 2.424 -0.3 -0.2 0.5
C 1.151 -1.928 1.207 0.5 1.1 -0.1
C 2.113 -2.859 0.527 -0.1 -0.5 0.1
C 0.790 -0.718 0.466 0.5 -0.9 -0.7
C 1.201 -0.363 -0.793 3.2 2.1 -0.2
C 0.648 0.870 -1.233 5.5 -6.4 2.2
C -0.168 1.449 -0.303 4.1 -42.9 -18.8
C -0.977 2.608 -0.549 60.3 117.7 136.9
O -2.282 2.642 -0.134 -20.0 -24.8 -25.9
C -2.956 1.857 -1.096 -28.3 -4.9 0.5
S -0.277 0.479 1.114 -2.8 2.4 0.8
H -0.036 -1.537 2.921 0.2 -0.1 0.0
H 0.948 -3.101 2.945 -0.1 0.2 0.0
H 2.313 -3.723 1.156 -0.2 0.2 -0.1
H 1.709 -3.210 -0.423 0.0 0.0 0.0
H 3.058 -2.358 0.316 0.1 0.2 -0.1
H 1.870 -0.966 -1.387 0.3 -0.2 0.4
H 0.847 1.316 -2.197 -1.8 -0.9 -0.8
H -0.519 3.465 0.326 -16.9 -44.7 -50.6
H -0.733 3.158 -1.406 -2.3 3.8 -43.3
H -2.821 2.272 -2.100 -0.3 0.3 0.8
H -4.011 1.880 -0.837 -1.4 -2.2 -2.3
H -2.603 0.824 -1.092 -0.2 0.4 0.6